Computed positions (bohr), relaxed molecules. Atoms in the order of the SMILES, hydrogens last

CC(=O)C/C=C/C=N\c1ccc(C#N)cc1

C1: at (3.885, 8.578, 0.807)
C2: at (1.417, 7.392, 0.036)
O3: at (-0.606, 8.297, 0.591)
C4: at (1.616, 4.985, -1.522)
C5: at (-0.876, 3.749, -1.961)
C6: at (-1.359, 1.321, -1.449)
C7: at (-3.841, 0.231, -1.943)
N8: at (-4.547, -2.039, -1.511)
C9: at (-2.845, -3.747, -0.395)
C10: at (-1.453, -5.404, -1.901)
C11: at (0.154, -7.151, -0.796)
C12: at (0.364, -7.274, 1.831)
C13: at (2.035, -9.073, 2.976)
N14: at (3.393, -10.518, 3.905)
C15: at (-1.055, -5.641, 3.341)
C16: at (-2.655, -3.892, 2.233)
H17: at (5.055, 8.928, -0.852)
H18: at (4.928, 7.282, 2.024)
H19: at (3.534, 10.334, 1.806)
H20: at (2.941, 3.691, -0.612)
H21: at (2.482, 5.518, -3.325)
H22: at (-2.368, 4.933, -2.717)
H23: at (0.089, 0.110, -0.655)
H24: at (-5.238, 1.485, -2.778)
H25: at (-1.641, -5.303, -3.932)
H26: at (1.252, -8.421, -1.957)
H27: at (-0.893, -5.750, 5.375)
H28: at (-3.768, -2.626, 3.386)

Angles: C1–C2–O3 122°, C1–C2–C4 116°, O3–C2–C4 122°, C2–C4–C5 113°, C4–C5–C6 124°, C5–C6–C7 121°, C6–C7–N8 127°, C7–N8–C9 119°, N8–C9–C10 120°, N8–C9–C16 120°, C10–C9–C16 120°, C9–C10–C11 120°, C10–C11–C12 120°, C11–C12–C13 120°, C11–C12–C15 120°, C13–C12–C15 120°, C12–C13–N14 180°, C12–C15–C16 120°, C9–C16–C15 120°

O=C(C[SiH3])C(=O)CC1CCC1

O1: at (-2.709, -2.977, 2.651)
C2: at (-3.464, -1.806, 0.831)
C3: at (-5.017, -2.917, -1.239)
Si4: at (-2.944, -4.056, -3.909)
C5: at (-2.755, 1.007, 0.553)
O6: at (-3.718, 2.245, -1.114)
C7: at (-0.817, 2.019, 2.359)
C8: at (1.801, 1.069, 1.623)
C9: at (4.122, 2.293, 2.902)
C10: at (5.524, 2.054, 0.354)
C11: at (2.922, 1.866, -0.956)
H12: at (-6.069, -4.524, -0.500)
H13: at (-6.291, -1.500, -2.017)
H14: at (-1.349, -1.960, -4.817)
H15: at (-1.316, -6.123, -2.996)
H16: at (-4.571, -4.971, -5.975)
H17: at (-1.259, 1.391, 4.271)
H18: at (-0.880, 4.074, 2.261)
H19: at (1.889, -0.979, 1.834)
H20: at (3.736, 4.267, 3.351)
H21: at (4.915, 1.362, 4.552)
H22: at (6.772, 3.587, -0.204)
H23: at (6.546, 0.273, 0.234)
H24: at (2.716, 0.577, -2.544)
H25: at (2.222, 3.725, -1.502)

Angles: O1–C2–C3 124°, O1–C2–C5 119°, C3–C2–C5 116°, C2–C3–Si4 111°, C2–C5–O6 119°, C2–C5–C7 117°, O6–C5–C7 124°, C5–C7–C8 110°, C7–C8–C9 118°, C7–C8–C11 119°, C9–C8–C11 88°, C8–C9–C10 88°, C9–C10–C11 88°, C8–C11–C10 88°